Conformers of O=CCC(=O)/N=C/B(O)O, calculated (isolated molecules, atoms numbered as in the SMILES, hydrogens last, ±0.4 kJ/mol)

conformer	shape	relative energy (kJ/mol)
1	O1-C2-C3-C4 -132°; C2-C3-C4-O5 -6°; C3-C4-N6-C7 -130°; N6-C7-B8-O9 180°; C7-B8-O9-H15 -179°	0.00
2	O1-C2-C3-C4 134°; C2-C3-C4-O5 63°; C3-C4-N6-C7 -129°; N6-C7-B8-O9 180°; C7-B8-O9-H15 -180°	0.40
3	O1-C2-C3-C4 -125°; C2-C3-C4-O5 112°; C3-C4-N6-C7 -135°; N6-C7-B8-O9 1°; C7-B8-O9-H15 0°	2.70